(LiF)15 clusters by shape (±1.7 kJ/mol), calculated:

shape                         neighbours per atom  length × width × height (Å)  energy above the lowest of the shapes tried (kJ/mol)
block of 2 × 3 × 5 atoms      3.9                  7.5 × 4.0 × 2.1              9
stack of 3 rings of 10 atoms  3.3                  6.1 × 6.0 × 3.8              81
stack of 5 rings of 6 atoms   3.6                  7.5 × 3.9 × 3.4              0

Lowest (Å):
30
Li15F15
Li      1.714     -0.007      0.121
F       0.909      1.570      0.023
Li     -0.860      1.491      0.120
F      -1.825      0.006      0.021
Li     -0.871     -1.486      0.121
F       0.897     -1.578      0.025
F       1.941     -0.007      1.930
Li      0.930      1.608      1.906
F      -0.973      1.687      1.929
Li     -1.871      0.006      1.905
F      -0.987     -1.681      1.930
Li      0.917     -1.614      1.908
Li      1.839     -0.005      3.770
F       0.971      1.680      3.769
Li     -0.922      1.598      3.768
F      -1.955      0.007      3.767
Li     -0.937     -1.592      3.769
F       0.957     -1.683      3.770
F       1.941     -0.005      5.610
Li      0.929      1.610      5.631
F      -0.975      1.687      5.607
Li     -1.875      0.007      5.630
F      -0.989     -1.681      5.607
Li      0.915     -1.611      5.632
Li      1.711     -0.004      7.419
F       0.906      1.573      7.515
Li     -0.863      1.490      7.416
F      -1.831      0.007      7.514
Li     -0.877     -1.485      7.416
F       0.892     -1.574      7.515


CdS clusters by size (errors not measured):

units,neighbours per atom,mean bond (Å),"binding energy per unit, from single units (eV)"
2,2.0,2.43,1.84
3,2.0,2.35,2.81
4,2.0,2.33,3.02
5,2.0,2.32,3.04
6,3.0,2.52,3.27
8,3.0,2.50,3.42